# Calculated conformers of O=C(Nc1ccccc1)n1cncc1Br (gas phase, atoms numbered as in the SMILES, hydrogens last, ±0.004 eV)

| conformer | shape | relative energy (eV) |
| --- | --- | --- |
| 1 | O1-C2-N3-C4 0°; C2-N3-C4-C5 0°; O1-C2-N10-C11 1° | 0.000 |
| 2 | O1-C2-N3-C4 -5°; C2-N3-C4-C5 -3°; O1-C2-N10-C11 138° | 0.107 |